A distorted molecule, calculated positions (Å), relaxed positions (Å), forces (kJ/mol/Å, ±0.9) and work on the way back, half of force times distance (kJ/mol). Atoms in the order of the SMILES, hydrogens last

C=C(/C=C\[SiH3])NC(C)=O

{"atoms": ["C", "C", "C", "C", "Si", "N", "C", "C", "O", "H", "H", "H", "H", "H", "H", "H", "H", "H", "H", "H"],
 "positions": [[1.151, -0.169, 1.209], [0.345, -0.515, 0.117], [0.806, -0.652, -1.281], [1.684, 0.174, -1.879], [2.639, 1.773, -1.041], [-1.033, -0.684, 0.223], [-1.878, -0.635, 1.196], [-3.346, -0.755, 0.869], [-1.597, -0.47, 2.476], [0.73, -0.196, 2.161], [2.095, -0.18, 1.082], [0.456, -1.364, -1.869], [2.104, -0.113, -2.727], [2.846, 2.512, -2.196], [3.665, 1.487, -0.258], [1.493, 2.531, -0.345], [-1.478, -0.709, -0.585], [-3.656, -1.279, 1.804], [-3.505, -1.32, 0.098], [-3.825, 0.33, 0.83]],
 "relaxed_positions": [[1.118, -0.184, 1.202], [0.341, -0.437, 0.139], [0.889, -0.6, -1.218], [1.807, 0.201, -1.781], [2.515, 1.774, -1.074], [-1.054, -0.609, 0.177], [-1.87, -0.645, 1.28], [-3.339, -0.779, 0.955], [-1.462, -0.551, 2.419], [0.714, -0.067, 2.192], [2.186, -0.142, 1.051], [0.491, -1.44, -1.783], [2.134, -0.08, -2.778], [2.939, 2.609, -2.216], [3.706, 1.515, -0.24], [1.511, 2.498, -0.276], [-1.509, -0.675, -0.716], [-3.827, -1.3, 1.771], [-3.517, -1.308, 0.021], [-3.773, 0.218, 0.876]],
 "forces": [[-703.2, -140.0, -249.1], [165.6, 98.2, 174.9], [199.2, 363.5, 236.4], [28.9, 224.0, 521.5], [-616.3, -105.6, -149.3], [299.4, -7.0, 146.2], [-107.7, 119.5, 760.9], [57.2, 412.5, 538.1], [-25.2, -60.9, -476.6], [-63.6, 30.5, 126.0], [625.0, 14.4, -85.6], [-185.3, -345.2, -209.6], [120.8, -107.9, -391.7], [94.9, 109.2, -143.9], [297.5, -75.7, 208.9], [95.1, -45.8, -10.8], [-199.0, -26.7, -451.0], [-48.9, 58.0, -88.3], [-123.1, -278.3, -451.4], [88.7, -236.8, -5.6]],
 "work": [[13.5], [5.4], [25.2], [30.4], [40.6], [-6.8], [30.9], [18.4], [14.3], [4.4], [30.0], [0.9], [10.0], [11.1], [6.9], [1.2], [32.2], [5.0], [16.4], [15.4]]}

Sum of the work: 305.7 kJ/mol. Energy above the relaxed shape: 297.4 kJ/mol